**Tautomeric equilibria, calculated (isolated molecules, 298.15 K, from a machine-learned potential, ±1.8 kJ/mol)**

tautomer A	tautomer B	ΔH (A to B) (kJ/mol)	ΔG (A to B) (kJ/mol)	B at equilibrium (%)
CC(O)=CC(=O)C[SiH3]	C=C(O)C=C(O)C[SiH3]	84	83	<1
CC(O)=CC(=O)C[SiH3]	C=C(O)CC(=O)C[SiH3]	60	59	<1
CC(O)=CC(=O)C[SiH3]	CC(O)=CC(O)=C[SiH3]	67	67	<1
CC(O)=CC(=O)C[SiH3]	CC(=O)CC(O)=C[SiH3]	50	47	<1
CCC(O)=CC(=O)CC(C)=O	CCC(O)=CC(O)=CC(C)=O	2	4	18
CCC(O)=CC(=O)CC(C)=O	CCC(=O)CC(=O)CC(C)=O	7	5	11
CCC(O)=CC(=O)CC(C)=O	CC=C(O)C=C(O)C=C(C)O	82	81	<1
CCC(O)=CC(=O)CC(C)=O	C=C(O)C=C(O)CC(O)=CC	114	115	<1